Calculated positions (Å), relaxed molecules. Atoms in no particular order

{"atoms": ["C", "C", "C", "C", "C", "H", "C", "H", "H", "H", "F", "H", "H", "H", "C", "H", "H", "H", "H", "C", "H", "P", "F", "H", "C", "H", "C", "F", "C", "C"],
 "positions": [[-0.058, -1.436, -3.934], [2.563, -1.429, -3.002], [-0.876, 2.171, 2.579], [0.483, -0.853, -1.282], [0.214, 2.239, 1.714], [0.647, 0.185, -1.571], [-0.316, 0.031, 0.861], [3.281, -1.615, -2.205], [0.239, -1.951, -4.847], [0.846, 3.115, 1.711], [-1.23, 4.481, 2.817], [0.097, -0.364, -4.064], [-2.022, -0.901, 1.781], [2.912, -1.941, -3.899], [-0.367, -2.474, 0.431], [2.52, -0.357, -3.202], [-1.447, -2.602, 0.517], [-2.518, 0.984, 3.275], [0.006, -3.233, -0.251], [-1.143, 3.327, 3.494], [1.35, 1.226, 0.218], [0.919, -2.103, -2.525], [-0.158, 3.486, 4.391], [0.058, -2.64, 1.421], [-1.675, 1.038, 2.602], [-1.117, -1.624, -3.767], [-0.031, -1.095, -0.063], [-2.28, 3.183, 4.178], [-1.388, -0.026, 1.753], [0.489, 1.179, 0.868]]}

Bonds of each atom but hydrogen, with their lengths:
C1: H9 1.089, H12 1.091, P22 1.840, H26 1.088
C2: H8 1.089, H14 1.090, H16 1.091, P22 1.840
C3: C5 1.393, C20 1.498, C25 1.387
C4: H6 1.090, P22 1.816, C27 1.345
C5: C3 1.393, H10 1.080, C30 1.384
C7: C27 1.484, C29 1.396, C30 1.402
F11: C20 1.341
C15: H17 1.091, H19 1.086, H24 1.090, C27 1.503
C20: C3 1.498, F11 1.341, F23 1.342, F28 1.335
P22: C1 1.840, C2 1.840, C4 1.816
F23: C20 1.342
C25: C3 1.387, H18 1.080, C29 1.391
C27: C4 1.345, C7 1.484, C15 1.503
F28: C20 1.335
C29: C7 1.396, H13 1.081, C25 1.391
C30: C5 1.384, C7 1.402, H21 1.080

Double bond: C4=C27
Aromatic bonds: C3:C5, C3:C25, C5:C30, C7:C29, C7:C30, C25:C29

SMILES: C/C(=C\P(C)C)c1ccc(C(F)(F)F)cc1

Atoms in the order of the SMILES: C15, C27, C4, P22, C2, C1, C7, C29, C25, C3, C20, F11, F23, F28, C5, C30

---

{"atoms": ["C", "C", "H", "O", "H", "H", "H", "O", "H", "S", "H", "C", "C", "C", "H", "O", "H"],
 "positions": [[0.693, -0.4, 0.873], [0.723, -1.594, -2.583], [0.381, -0.665, -3.038], [0.001, 2.093, 0.423], [0.964, -1.28, 1.445], [1.477, -2.058, -3.206], [-2.135, 2.952, 1.564], [-0.458, 0.14, 1.454], [-0.14, -2.253, -2.484], [2.818, -1.571, -0.759], [1.505, 0.321, 0.832], [-0.714, 1.442, 1.13], [1.279, -1.299, -1.227], [-1.981, 1.9, 1.779], [-1.927, 1.735, 2.852], [0.328, -0.778, -0.45], [-2.813, 1.314, 1.395]]}

Bonds of each atom but hydrogen, with their lengths:
C1: H5 1.084, O8 1.398, H11 1.087, O16 1.424
C2: H3 1.090, H6 1.083, H9 1.090, C13 1.495
O4: C12 1.198
O8: C1 1.398, C12 1.366
S10: C13 1.631
C12: O4 1.198, O8 1.366, C14 1.495
C13: C2 1.495, S10 1.631, O16 1.334
C14: H7 1.085, C12 1.495, H15 1.087, H17 1.088
O16: C1 1.424, C13 1.334

Double bonds: O4=C12, S10=C13

SMILES: CC(=O)OCOC(C)=S

Atoms in the order of the SMILES: C14, C12, O4, O8, C1, O16, C13, C2, S10

---

{"atoms": ["O", "H", "H", "H", "C", "H", "C", "H", "H", "H", "H", "C", "C", "H", "C", "C", "C", "H", "H", "H", "C", "C", "H", "C", "S", "H"],
 "positions": [[-0.939, -1.478, 1.7], [-1.687, 0.921, 0.902], [2.477, 3.516, -0.289], [0.632, 1.48, 1.116], [-1.128, 0.932, -0.032], [2.613, 3.15, -2.029], [-1.297, -1.575, 0.386], [-1.256, -0.684, -1.487], [4.06, 3.189, -1.009], [-1.746, 1.434, -0.777], [0.154, 2.718, -0.048], [-2.054, -2.685, 0.197], [0.742, -0.533, -0.675], [1.069, -1.188, -1.48], [0.222, 1.644, 0.118], [3.004, 2.929, -1.037], [-0.794, -0.51, -0.516], [0.846, 1.235, -1.908], [-1.29, -2.609, 3.399], [1.201, -0.878, 0.254], [1.115, 0.93, -0.891], [-2.175, -3.322, 1.476], [-2.471, -3.011, -0.74], [-1.483, -2.547, 2.344], [2.889, 1.166, -0.685], [-2.704, -4.227, 1.715]]}

Bonds of each atom but hydrogen, with their lengths:
O1: C7 1.365, C24 1.361
C5: H2 1.089, H10 1.090, C15 1.534, C17 1.557
C7: O1 1.365, C12 1.357, C17 1.484
C12: C7 1.357, C22 1.434, H23 1.076
C13: H14 1.088, C17 1.544, H20 1.092, C21 1.525
C15: H4 1.091, C5 1.534, H11 1.089, C21 1.525
C16: H3 1.087, H6 1.089, H9 1.088, S25 1.801
C17: C5 1.557, C7 1.484, H8 1.089, C13 1.544
C21: C13 1.525, C15 1.525, H18 1.095, S25 1.801
C22: C12 1.434, C24 1.354, H26 1.075
C24: O1 1.361, H19 1.074, C22 1.354
S25: C16 1.801, C21 1.801

Aromatic bonds: O1:C7, O1:C24, C7:C12, C12:C22, C22:C24

SMILES: CS[C@@H]1CC[C@H](c2ccco2)C1

Atoms in the order of the SMILES: C16, S25, C21, C15, C5, C17, C7, C12, C22, C24, O1, C13

---

{"atoms": ["C", "H", "C", "C", "H", "H", "H", "C", "H", "C", "H", "H", "H", "H", "C", "C", "C", "C", "C", "O", "H", "C", "H", "H"],
 "positions": [[1.792, -0.953, 0.45], [-2.935, 3.03, 0.078], [1.028, 0.22, 0.052], [3.261, -2.039, 1.654], [3.026, -3.984, 0.716], [-2.747, 2.571, -1.674], [-1.565, 0.28, -2.241], [-3.43, 0.911, -0.373], [4.0, -2.097, 2.432], [-1.935, 1.068, -0.254], [-3.8, 0.345, -1.215], [1.172, -2.629, -0.789], [-3.991, 0.791, 0.541], [-1.531, 1.091, 0.748], [1.793, -2.238, -0.002], [1.122, 1.381, 0.721], [2.754, -2.947, 0.785], [-2.803, 2.242, -0.648], [0.189, 0.054, -1.149], [2.692, -0.821, 1.466], [0.656, -0.447, -1.989], [-1.085, 0.448, -1.281], [0.581, 2.252, 0.382], [1.753, 1.471, 1.592]]}

Bonds of each atom but hydrogen, with their lengths:
C1: C3 1.455, C15 1.362, O20 1.364
C3: C1 1.455, C16 1.343, C19 1.474
C4: H9 1.075, C17 1.355, O20 1.357
C8: C10 1.508, H11 1.080, H13 1.079, C18 1.497
C10: C8 1.508, H14 1.081, C18 1.512, C22 1.470
C15: C1 1.362, H12 1.076, C17 1.430
C16: C3 1.343, H23 1.080, H24 1.079
C17: C4 1.355, H5 1.074, C15 1.430
C18: H2 1.080, H6 1.079, C8 1.497, C10 1.512
C19: C3 1.474, H21 1.084, C22 1.340
O20: C1 1.364, C4 1.357
C22: H7 1.086, C10 1.470, C19 1.340

Double bonds: C3=C16, C19=C22
Aromatic bonds: C1:C15, C1:O20, C4:C17, C4:O20, C15:C17

SMILES: C=C(/C=C\C1CC1)c1ccco1

Atoms in the order of the SMILES: C16, C3, C19, C22, C10, C8, C18, C1, C15, C17, C4, O20

---

{"atoms": ["C", "H", "H", "C", "H", "H", "N", "C", "H", "C", "H", "C", "C", "S", "O", "H", "C", "H", "H", "C", "H", "O", "H", "H", "O", "C", "H", "C"],
 "positions": [[0.769, -2.231, -1.287], [0.293, -1.23, 0.985], [-2.684, 1.586, -2.652], [-1.001, -0.024, -0.204], [1.366, -3.699, -2.695], [-0.392, 0.826, -2.092], [-3.554, 0.878, -0.93], [1.84, 2.396, 2.696], [2.674, 1.728, 2.9], [-2.093, -0.232, 0.626], [1.554, 2.929, 3.599], [-1.209, 0.646, -1.405], [-2.494, 1.068, -1.72], [0.423, 1.412, 2.199], [0.296, 0.308, 3.181], [-4.205, 0.087, 0.851], [0.376, -0.462, 0.219], [-1.979, -0.747, 1.57], [2.083, 3.106, 1.905], [-3.338, 0.237, 0.221], [1.318, 1.473, -0.014], [1.123, -0.982, -0.894], [2.201, 0.325, 1.038], [2.631, -2.509, -2.288], [-0.082, -2.876, -0.739], [1.571, -2.658, -2.478], [1.295, -2.042, -3.332], [1.219, 0.691, 0.741]]}

Bonds of each atom but hydrogen, with their lengths:
C1: O22 1.356, O25 1.200, C26 1.498
C4: C10 1.387, C12 1.391, C17 1.506
N7: C13 1.336, C20 1.335
C8: H9 1.088, H11 1.087, S14 1.795, H19 1.090
C10: C4 1.387, H18 1.081, C20 1.391
C12: C4 1.391, H6 1.083, C13 1.389
C13: H3 1.083, N7 1.336, C12 1.389
S14: C8 1.795, O15 1.483, C28 1.811
O15: S14 1.483
C17: H2 1.088, C4 1.506, O22 1.438, C28 1.521
C20: N7 1.335, C10 1.391, H16 1.082
O22: C1 1.356, C17 1.438
O25: C1 1.200
C26: C1 1.498, H5 1.083, H24 1.087, H27 1.089
C28: S14 1.811, C17 1.521, H21 1.091, H23 1.089

Double bonds: C1=O25, S14=O15
Aromatic bonds: C4:C10, C4:C12, N7:C13, N7:C20, C10:C20, C12:C13

SMILES: CC(=O)O[C@@H](C[S@](C)=O)c1ccncc1

Atoms in the order of the SMILES: C26, C1, O25, O22, C17, C28, S14, C8, O15, C4, C10, C20, N7, C13, C12

---

{"atoms": ["H", "H", "C", "H", "C", "C", "H", "C", "H", "H", "C", "H", "C", "C", "H", "C", "H", "H", "C", "H", "N", "C", "H", "C", "H", "C", "H", "H", "C"],
 "positions": [[1.937, 1.619, -0.951], [-1.145, -0.094, -2.74], [-1.501, 0.131, -0.126], [0.833, -0.173, -4.004], [-3.83, -0.926, 3.909], [-0.207, -0.014, -2.202], [3.111, -1.344, -3.821], [4.622, -0.532, -2.535], [0.591, -0.02, -0.171], [-3.503, 1.189, 3.722], [3.996, 1.026, -1.007], [-2.412, 0.189, -0.714], [2.668, 0.968, -1.409], [2.3, 0.092, -2.432], [5.42, -1.12, -2.969], [0.926, -0.031, -2.933], [-0.733, 0.102, 1.901], [-2.025, 0.263, 3.906], [-3.003, 0.264, 3.424], [-3.974, -0.888, 4.988], [4.974, 0.291, -1.542], [3.325, -0.659, -3.012], [4.291, 1.704, -0.216], [-2.826, 0.254, 1.941], [-3.336, -1.864, 3.662], [-0.314, 0.042, -0.761], [-3.73, 0.305, 1.34], [-4.813, -0.932, 3.438], [-1.644, 0.159, 1.313]]}

Bonds of each atom but hydrogen, with their lengths:
C3: H12 1.086, C26 1.349, C29 1.446
C5: C19 1.528, H20 1.089, H25 1.089, H28 1.090
C6: H2 1.084, C16 1.348, C26 1.446
C8: H15 1.082, N21 1.337, C22 1.388
C11: C13 1.389, N21 1.335, H23 1.083
C13: H1 1.081, C11 1.389, C14 1.396
C14: C13 1.396, C16 1.468, C22 1.397
C16: H4 1.084, C6 1.348, C14 1.468
C19: C5 1.528, H10 1.093, H18 1.090, C24 1.494
N21: C8 1.337, C11 1.335
C22: H7 1.081, C8 1.388, C14 1.397
C24: C19 1.494, H27 1.087, C29 1.342
C26: C3 1.349, C6 1.446, H9 1.082
C29: C3 1.446, H17 1.086, C24 1.342

Double bonds: C3=C26, C6=C16, C24=C29
Aromatic bonds: C8:N21, C8:C22, C11:C13, C11:N21, C13:C14, C14:C22

SMILES: CC/C=C/C=C/C=C\c1ccncc1

Atoms in the order of the SMILES: C5, C19, C24, C29, C3, C26, C6, C16, C14, C13, C11, N21, C8, C22

---

{"atoms": ["H", "C", "H", "H", "H", "B", "H", "C", "C", "C", "H", "H", "H", "C", "C", "H", "C", "C", "C", "H", "O", "O", "H", "H", "H", "C", "C"],
 "positions": [[-2.267, 1.873, 2.864], [-0.085, 2.305, 1.472], [2.822, -0.1, -2.007], [2.303, 1.596, -0.825], [1.658, 3.346, 0.779], [2.285, -2.076, -3.002], [3.531, -2.848, -4.329], [0.97, -0.771, -1.277], [-0.877, 1.165, 1.366], [-0.499, 0.181, 0.451], [1.513, -3.77, -3.668], [-3.253, -0.109, 0.719], [0.234, -1.568, -1.331], [-3.307, 0.305, 1.715], [1.056, 2.454, 0.685], [-2.855, -0.352, 3.788], [0.642, 0.311, -0.342], [1.421, 1.467, -0.217], [-2.082, 1.025, 2.22], [-1.097, -0.716, 0.342], [3.434, -2.095, -3.748], [1.327, -3.054, -3.061], [-0.36, 3.082, 2.173], [-4.271, 0.705, 1.992], [-1.84, -1.157, 2.507], [2.066, -0.875, -2.049], [-2.466, -0.322, 2.783]]}

Bonds of each atom but hydrogen, with their lengths:
C2: C9 1.392, C15 1.394, H23 1.082
B6: O21 1.370, O22 1.370, C26 1.549
C8: H13 1.086, C17 1.467, C26 1.345
C9: C2 1.392, C10 1.396, C19 1.484
C10: C9 1.396, C17 1.396, H20 1.084
C14: H12 1.080, C19 1.508, H24 1.080, C27 1.497
C15: C2 1.394, H5 1.080, C18 1.386
C17: C8 1.467, C10 1.396, C18 1.400
C18: H4 1.079, C15 1.386, C17 1.400
C19: H1 1.081, C9 1.484, C14 1.508, C27 1.510
O21: B6 1.370, H7 0.956
O22: B6 1.370, H11 0.957
C26: H3 1.083, B6 1.549, C8 1.345
C27: C14 1.497, H16 1.078, C19 1.510, H25 1.079

Double bond: C8=C26
Aromatic bonds: C2:C9, C2:C15, C9:C10, C10:C17, C15:C18, C17:C18

SMILES: OB(O)/C=C/c1cccc(C2CC2)c1

Atoms in the order of the SMILES: O22, B6, O21, C26, C8, C17, C18, C15, C2, C9, C19, C27, C14, C10

---

{"atoms": ["H", "H", "N", "C", "H", "C", "H", "C", "C", "N", "C", "H", "H"],
 "positions": [[-1.274, -0.719, 1.175], [-0.379, 0.361, -2.872], [1.113, -2.706, 0.71], [-0.088, 0.707, -0.902], [-1.299, 2.44, 0.005], [0.283, 0.621, 0.526], [-0.101, -0.342, 2.436], [0.518, -1.77, 1.042], [-0.217, -0.548, 1.372], [0.24, 0.172, -2.105], [-0.68, 1.577, -0.136], [0.61, -0.761, -2.082], [1.271, 0.968, 0.83]]}

Bonds of each atom but hydrogen, with their lengths:
N3: C8 1.158
C4: C6 1.478, N10 1.357, C11 1.302
C6: C4 1.478, C9 1.527, C11 1.510, H13 1.090
C8: N3 1.158, C9 1.464
C9: H1 1.089, C6 1.527, H7 1.090, C8 1.464
N10: H2 1.004, C4 1.357, H12 1.004
C11: C4 1.302, H5 1.071, C6 1.510

Double bond: C4=C11
Triple bond: N3#C8

SMILES: N#CC[C@@H]1C=C1N

Atoms in the order of the SMILES: N3, C8, C9, C6, C11, C4, N10